Calculated geometry and vibrations (gas phase, Å, at the energy minimum)

**C=C[C@H](CC(C)=O)OC/C=C\CN, C10H17NO2**

30
C10H17NO2
H 0.356 -3.411 0.649
H 1.496 -2.068 0.974
H 0.755 -2.925 2.318
H -0.544 2.234 -1.921
H -1.179 -2.124 -1.499
C 0.585 -2.572 1.300
H -0.646 4.116 2.234
H -0.307 -3.053 -2.510
H -1.245 -0.133 2.690
C -0.810 3.191 1.701
C 0.017 1.316 -1.793
H -1.064 0.907 0.477
H 0.850 -1.245 -3.407
C -0.539 -1.578 1.290
C -0.353 -0.304 2.090
H 0.518 -0.367 2.743
C 0.303 -1.103 -2.471
O 0.959 0.504 0.329
H 0.907 2.232 2.444
H 1.030 -1.149 -1.655
H 2.078 0.985 -1.257
O -1.553 -1.749 0.646
H -1.688 3.127 1.071
H -1.189 0.325 -3.181
H 1.327 2.375 -0.474
C 1.157 1.348 -0.806
N -0.728 -2.139 -2.407
C -0.176 0.853 1.115
C 0.024 2.160 1.817
C -0.344 0.247 -2.507

Vibrational wavenumbers, cm⁻¹: 29, 56, 66, 70, 77, 103, 132, 142, 160, 180, 252, 269, 275, 329, 342, 374, 386, 429, 488, 529, 557, 613, 644, 693, 754, 823, 846, 887, 897, 932, 954, 958, 972, 998, 1005, 1015, 1021, 1069, 1088, 1103, 1119, 1149, 1161, 1187, 1206, 1249, 1255, 1304, 1306, 1321, 1337, 1362, 1378, 1388, 1395, 1409, 1448, 1466, 1470, 1479, 1482, 1504, 1512, 1673, 1692, 1704, 1767, 3012, 3032, 3039, 3040, 3049, 3061, 3104, 3113, 3123, 3140, 3150, 3152, 3160, 3172, 3236, 3491, 3582
Zero-point energy: 681 kJ/mol
Entropy at 298.15 K (vibrations below 60 cm^-1 counted as 60): 518.9 J/(mol K)
Rotational constants (GHz): 0.909, 0.659, 0.458

**Cl[C@H](Br)CCc1ccccc1, C9H10BrCl**

21
C9H10BrCl
H -3.548 -0.826 -1.591
C -0.633 -1.415 0.039
H -1.919 -2.641 -1.163
H 1.408 1.936 0.366
H 1.299 -0.813 1.697
C -2.460 0.621 -0.433
H 0.574 0.666 2.306
C -1.335 0.858 0.347
C 2.286 0.327 -0.675
H -3.170 1.416 -0.611
C -2.674 -0.640 -0.982
Cl 3.115 -1.216 -0.392
H -1.176 1.841 0.773
C 0.835 0.125 1.395
H 0.081 -2.209 0.218
C -1.759 -1.658 -0.743
C 1.851 0.972 0.622
C -0.407 -0.156 0.591
Br 3.445 1.529 -1.664
H 2.733 1.164 1.234
H 1.452 0.117 -1.335

Vibrational wavenumbers, cm⁻¹: 30, 42, 52, 156, 175, 213, 239, 352, 380, 394, 411, 500, 573, 628, 646, 713, 733, 764, 784, 861, 874, 934, 965, 990, 1007, 1019, 1020, 1050, 1098, 1108, 1170, 1180, 1198, 1200, 1233, 1240, 1322, 1329, 1354, 1376, 1385, 1477, 1487, 1497, 1534, 1632, 1654, 3050, 3054, 3100, 3110, 3150, 3166, 3175, 3187, 3197, 3208
Zero-point energy: 439 kJ/mol
Entropy at 298.15 K (vibrations below 60 cm^-1 counted as 60): 440.1 J/(mol K)
Rotational constants (GHz): 1.211, 0.345, 0.317

**C=C(C)/C=N\C(C)=O, C6H9NO**

17
C6H9NO
H 0.485 -2.154 1.312
H 1.959 1.286 -0.780
C 0.133 -1.198 0.933
C 1.276 -0.426 0.347
C -1.288 1.181 -0.053
H -0.340 -0.644 1.742
C 1.057 0.848 -0.358
H 3.351 -0.276 -0.008
H -3.143 0.310 -0.621
C -2.252 0.698 -1.104
H -1.794 -0.060 -1.737
N -0.022 1.492 -0.554
C 2.545 -0.851 0.425
H -0.636 -1.392 0.185
H 2.801 -1.775 0.924
H -2.523 1.538 -1.742
O -1.608 1.422 1.089

Vibrational wavenumbers, cm⁻¹: 53, 87, 103, 150, 234, 249, 266, 399, 435, 493, 549, 646, 690, 733, 792, 852, 943, 965, 994, 1016, 1048, 1066, 1071, 1235, 1343, 1393, 1401, 1425, 1468, 1478, 1484, 1491, 1506, 1672, 1714, 1756, 3045, 3054, 3103, 3115, 3128, 3141, 3150, 3168, 3242
Zero-point energy: 367 kJ/mol
Entropy at 298.15 K (vibrations below 60 cm^-1 counted as 60): 389.2 J/(mol K)
Rotational constants (GHz): 3.952, 1.332, 1.217

**C=C/C=C(\N)C(=O)CC#N, C7H8N2O**

18
C7H8N2O
O -2.027 2.025 0.597
H 0.226 -0.742 -0.906
C -2.320 -0.820 -1.135
C -1.380 1.171 0.026
H 2.147 -2.295 -0.968
C 2.587 -1.736 -0.153
N 0.329 1.441 1.679
H 2.414 -0.166 1.218
C -0.074 0.730 0.563
H 0.879 0.937 2.351
C -1.918 0.577 -1.278
C 1.940 -0.702 0.405
H -2.784 1.172 -1.557
H 3.561 -2.044 0.196
N -2.632 -1.926 -1.017
H -0.422 1.975 2.089
C 0.645 -0.247 -0.042
H -1.171 0.650 -2.068

Vibrational wavenumbers, cm⁻¹: 50, 67, 110, 117, 163, 180, 290, 347, 357, 380, 408, 430, 464, 511, 624, 626, 678, 744, 826, 845, 931, 940, 956, 971, 1012, 1081, 1165, 1201, 1241, 1308, 1313, 1328, 1428, 1467, 1477, 1632, 1640, 1679, 1729, 2300, 3080, 3141, 3151, 3166, 3204, 3249, 3562, 3679
Zero-point energy: 366 kJ/mol
Entropy at 298.15 K (vibrations below 60 cm^-1 counted as 60): 424.1 J/(mol K)
Rotational constants (GHz): 1.590, 1.011, 0.666

**CC(=O)CC(=O)C[C@H](O)CC#N, C8H11NO3**

23
C8H11NO3
H 0.730 3.629 1.761
C -1.249 -3.699 -0.400
C -0.441 0.047 -0.964
O 0.203 2.929 -0.606
C -1.089 -2.227 -0.142
O -1.519 -1.688 0.852
H -0.777 -1.668 -2.191
N 3.523 2.367 0.988
C 0.469 0.620 0.091
H -1.879 -3.845 -1.278
C -0.350 -1.439 -1.215
C 0.089 2.039 0.482
H -0.399 2.598 -1.283
O -1.216 0.733 -1.599
H -0.282 -4.153 -0.617
H 0.692 -1.770 -1.215
C 2.404 2.488 1.253
H 0.448 -0.044 0.958
H 0.812 2.034 2.515
C 0.983 2.584 1.590
H 1.489 0.608 -0.307
H -0.937 2.035 0.865
H -1.704 -4.177 0.461

Vibrational wavenumbers, cm⁻¹: 30, 32, 46, 76, 94, 112, 146, 177, 195, 267, 324, 363, 378, 398, 436, 465, 503, 563, 594, 624, 692, 813, 835, 857, 889, 907, 924, 980, 997, 1037, 1093, 1127, 1144, 1189, 1232, 1241, 1254, 1274, 1334, 1369, 1376, 1401, 1406, 1432, 1452, 1460, 1468, 1474, 1485, 1761, 1777, 2300, 3021, 3032, 3044, 3049, 3074, 3091, 3111, 3120, 3127, 3168, 3772
Zero-point energy: 481 kJ/mol
Entropy at 298.15 K (vibrations below 60 cm^-1 counted as 60): 484.5 J/(mol K)
Rotational constants (GHz): 1.701, 0.449, 0.409

**CN(/C=C\C(=O)O)CN, C5H10N2O2**

19
C5H10N2O2
H 0.330 2.264 0.283
H -1.914 -0.877 1.071
H 1.239 -0.698 -3.866
N -0.233 -2.040 0.807
C -0.398 0.832 2.189
H 0.568 -2.099 0.193
O 0.724 -1.263 -1.775
N -0.364 0.434 0.797
C -0.986 -0.859 0.497
C 0.185 1.263 -0.111
O 1.075 0.161 -3.458
C 0.757 -0.112 -2.167
H 0.269 0.215 2.793
H 0.063 -2.066 1.772
H -0.080 1.866 2.288
H -1.410 0.733 2.584
H 0.849 2.009 -1.925
H -1.230 -0.869 -0.559
C 0.557 1.106 -1.414

Vibrational wavenumbers, cm⁻¹: 49, 71, 90, 167, 180, 198, 267, 347, 381, 410, 474, 511, 590, 604, 744, 760, 783, 807, 862, 912, 943, 986, 1095, 1139, 1149, 1158, 1184, 1240, 1311, 1339, 1399, 1409, 1440, 1464, 1486, 1494, 1519, 1544, 1642, 1670, 1762, 3022, 3052, 3081, 3136, 3145, 3169, 3219, 3521, 3621, 3783
Zero-point energy: 421 kJ/mol
Entropy at 298.15 K (vibrations below 60 cm^-1 counted as 60): 409.6 J/(mol K)
Rotational constants (GHz): 2.855, 1.081, 0.823